Geometry and vibrations (computed, isolated molecules, Å, at the energy minimum)

COC(=O)C/C(O)=C\c1ccc(N)cc1, C11H13NO3:

28
C11H13NO3
H 1.1541 0.2038 0.8690
H 4.3567 -2.6036 -0.0437
H 0.6677 -2.7092 2.6509
C 1.2045 -0.6553 1.5272
H -3.4709 3.0161 -0.2308
H -0.2615 1.5218 -2.6332
C -1.4729 0.3100 0.3105
C -0.8768 1.4641 -1.7444
H -2.5551 4.2433 -2.0947
C -0.6898 0.4258 -0.8417
H 3.9816 -1.8836 -1.6356
N -2.1065 3.4262 -2.4740
C -0.1580 -1.2321 1.7933
C -1.8713 2.4187 -1.5334
C -2.4822 1.2603 0.4967
H 2.9978 -3.2299 -0.9937
H 0.0651 -0.3201 -1.0525
O 2.7066 -1.3466 -0.1704
H 1.6313 -0.3491 2.4859
O 2.2903 -2.7908 1.4925
H -3.1197 1.1875 1.3683
O -0.1796 -2.2458 2.7083
H -2.2113 -1.2515 1.6575
C -1.3101 -0.7801 1.2835
C 2.1178 -1.7129 0.9673
H -1.2969 3.6770 -3.0167
C -2.6802 2.2967 -0.4021
C 3.5695 -2.3406 -0.7442

Vibrational wavenumbers, cm⁻¹: 24, 36, 41, 81, 118, 147, 165, 186, 229, 268, 292, 314, 335, 366, 401, 414, 424, 490, 514, 533, 561, 590, 631, 638, 654, 732, 777, 809, 832, 838, 856, 868, 905, 920, 958, 975, 989, 1034, 1042, 1092, 1145, 1167, 1186, 1200, 1205, 1221, 1267, 1276, 1303, 1306, 1323, 1355, 1376, 1433, 1464, 1473, 1484, 1498, 1507, 1559, 1624, 1656, 1674, 1739, 1769, 3044, 3071, 3157, 3164, 3168, 3168, 3171, 3185, 3187, 3187, 3565, 3667, 3701
Zero-point energy: 142.6 kcal/mol
Entropy at 298.15 K (vibrations below 60 cm^-1 counted as 60): 504.4 J/(mol K)
Rotational constants (GHz): 1.072, 0.309, 0.247

C[C@@H]1CN1c1ccc([N+](=O)[O-])cc1, C9H10N2O2:

23
C9H10N2O2
C -0.9274 -0.5846 0.5079
H -3.0274 -1.0455 0.3586
N -3.9122 1.0597 -0.9881
C -0.2460 1.4959 -0.5149
H 2.2234 0.3554 -1.3530
H 1.5238 -1.7751 -0.3676
N 1.3857 0.1215 0.6411
H 3.3774 0.6781 0.0363
C 2.4847 0.1816 -0.3167
H 3.6405 -2.4241 0.9343
H 2.2484 -2.3692 2.0200
C 0.0783 0.3329 0.1888
C 2.8844 -1.7710 1.3686
H 0.5326 2.2069 -0.7519
C 2.0762 -1.1129 0.2914
H 3.3804 -1.0161 1.9756
O -4.1462 2.0930 -1.5997
H -0.6738 -1.4777 1.0614
C -1.5543 1.7401 -0.8993
H -1.8261 2.6303 -1.4441
C -2.5323 0.8111 -0.5754
O -4.7528 0.2192 -0.6989
C -2.2373 -0.3495 0.1256

Vibrational wavenumbers, cm⁻¹: 47, 65, 77, 104, 184, 211, 233, 281, 322, 382, 421, 424, 482, 524, 538, 607, 638, 705, 751, 772, 822, 838, 866, 872, 914, 919, 981, 990, 1020, 1028, 1053, 1117, 1120, 1134, 1136, 1168, 1190, 1195, 1238, 1317, 1342, 1351, 1384, 1410, 1445, 1456, 1494, 1503, 1518, 1538, 1578, 1645, 1651, 3043, 3118, 3118, 3122, 3138, 3196, 3198, 3216, 3234, 3234
Zero-point energy: 113.8 kcal/mol
Entropy at 298.15 K (vibrations below 60 cm^-1 counted as 60): 443.9 J/(mol K)
Rotational constants (GHz): 2.694, 0.370, 0.332

C=C[C@@H]1CC[C@@]2(S(=O)(=O)c3ccc(NN)cc3S)[C@@H]1CC[C@H]2NN, C16H24N4O2S2:

48
C16H24N4O2S2
H -0.7791 0.3926 3.5714
C 2.7373 -2.4751 -0.5263
H -0.0742 2.4057 4.6961
H 1.5588 2.1815 0.9180
H -3.5385 1.8920 -3.7671
C -1.0253 0.7033 -0.7102
C -0.1020 0.8976 1.5447
C -2.5648 1.5562 1.0095
S -0.8692 -0.8805 -1.5449
C 2.4039 -3.1981 0.6154
C 1.0681 -3.2203 1.0496
O -0.4860 -0.6086 -2.9090
H -0.0288 2.9413 0.8669
S 2.2710 -0.8991 -2.7080
H -1.7383 -0.4545 1.0318
C -0.2910 1.1775 3.0010
C 0.0930 2.2847 3.6356
C 0.5071 2.0057 0.6950
H 2.9947 -4.6121 1.9362
H 0.2212 2.3202 -1.4673
C -2.2278 1.4317 -1.3545
H -3.0325 0.6938 -1.4859
H -2.4114 2.1584 1.9041
H 0.5860 3.0954 3.1169
H 3.7577 -2.4795 -0.8799
C 0.2915 1.5151 -0.7405
C 0.1185 -2.5115 0.3534
H 0.5485 0.0177 1.4606
H -3.6404 2.8093 -0.4455
H -3.4942 1.0032 1.1452
C -1.4038 0.5539 0.7933
H 1.1255 0.8819 -1.0403
H 0.7907 -3.8041 1.9169
H -1.9437 3.2335 -0.2416
H 5.2105 -3.4341 0.8268
H -0.9182 -2.5512 0.6543
C 1.7765 -1.7462 -1.2388
O -2.0699 -1.6267 -1.2874
C -2.6499 2.4018 -0.2617
N 4.5951 -4.2351 0.7930
C 0.4545 -1.7485 -0.7747
H -1.4623 1.3854 -3.2201
H 3.5759 -1.0930 -2.4773
N -1.8847 2.0780 -2.6103
N -3.0813 2.6005 -3.2012
H -2.8083 3.3539 -3.8154
H 4.4835 -4.5128 -0.1767
N 3.3561 -3.8809 1.3487

Vibrational wavenumbers, cm⁻¹: 21, 30, 51, 67, 81, 93, 104, 119, 149, 155, 162, 172, 186, 196, 208, 219, 230, 254, 258, 262, 279, 283, 315, 327, 331, 355, 370, 388, 414, 454, 458, 485, 490, 513, 528, 546, 561, 576, 579, 606, 623, 656, 690, 698, 712, 731, 786, 793, 820, 835, 850, 862, 889, 895, 916, 934, 942, 947, 966, 979, 991, 996, 998, 1011, 1021, 1030, 1035, 1054, 1070, 1088, 1102, 1111, 1137, 1143, 1160, 1164, 1167, 1188, 1199, 1216, 1233, 1236, 1249, 1271, 1286, 1298, 1309, 1313, 1320, 1325, 1327, 1330, 1334, 1346, 1347, 1357, 1360, 1373, 1400, 1411, 1412, 1459, 1493, 1497, 1503, 1504, 1522, 1523, 1527, 1607, 1645, 1672, 1690, 1694, 2690, 2969, 2996, 3047, 3056, 3060, 3080, 3090, 3101, 3107, 3131, 3132, 3135, 3151, 3184, 3198, 3212, 3238, 3449, 3458, 3480, 3566, 3579, 3617
Zero-point energy: 250.4 kcal/mol
Entropy at 298.15 K (vibrations below 60 cm^-1 counted as 60): 668.3 J/(mol K)
Rotational constants (GHz): 0.318, 0.161, 0.129